**Calculated acidities of CSCNC(=O)C(N)C(C)=O (gas phase, 298.15 K, ±0.5 kcal/mol)**

ion formed	atom	deprotonation enthalpy (kcal/mol)
CSCNC(=O)[C-](N)C(C)=O	C	342.4
CSC[N-]C(=O)C(N)C(C)=O	N	344.7
[CH2-]C(=O)C(N)C(=O)NCSC	C	350.7